Vibrations, calculated (gas phase, harmonic)

C#C[C@@H]1C=CCC[C@@H]1O, C8H10O

Vibrational wavenumbers, cm⁻¹: 88, 134, 183, 218, 329, 360, 378, 393, 457, 480, 536, 635, 655, 663, 706, 743, 812, 893, 919, 982, 991, 1012, 1060, 1076, 1109, 1130, 1165, 1219, 1255, 1282, 1309, 1325, 1354, 1376, 1403, 1419, 1439, 1484, 1501, 1703, 2163, 3022, 3035, 3047, 3063, 3071, 3104, 3160, 3184, 3462, 3787
Zero-point energy: 100.5 kcal/mol
Entropy at 298.15 K (vibrations below 60 cm^-1 counted as 60): 374.2 J/(mol K)
Rotational constants (GHz): 2.282, 1.563, 1.164

C=C[C@@H](Cc1nnon1)[P@](C)CC(C)=O, C9H14N3O2P

Vibrational wavenumbers, cm⁻¹: 28, 33, 40, 53, 65, 70, 86, 121, 139, 168, 190, 204, 234, 262, 270, 329, 346, 367, 393, 485, 519, 560, 636, 661, 696, 707, 709, 740, 747, 806, 837, 844, 866, 909, 922, 942, 946, 976, 995, 1020, 1029, 1047, 1050, 1083, 1133, 1138, 1174, 1196, 1241, 1265, 1303, 1324, 1329, 1345, 1352, 1395, 1454, 1459, 1462, 1470, 1474, 1477, 1485, 1486, 1603, 1686, 1764, 3028, 3033, 3041, 3048, 3063, 3111, 3117, 3119, 3120, 3134, 3138, 3146, 3165, 3238
Zero-point energy: 142.4 kcal/mol
Entropy at 298.15 K (vibrations below 60 cm^-1 counted as 60): 559.2 J/(mol K)
Rotational constants (GHz): 1.368, 0.234, 0.220

CC(=O)/C(=N/O)c1nccc2c1[C@@H](C#Cc1cccnc1)[C@@H](Cl)O2, C17H12ClN3O3

Vibrational wavenumbers, cm⁻¹: 16, 30, 38, 47, 57, 68, 75, 95, 112, 120, 129, 146, 192, 237, 246, 269, 271, 284, 326, 346, 366, 392, 406, 442, 456, 489, 507, 530, 537, 540, 556, 568, 595, 602, 633, 656, 669, 675, 704, 720, 775, 788, 818, 826, 845, 861, 934, 954, 976, 979, 982, 1002, 1006, 1021, 1026, 1041, 1043, 1048, 1072, 1080, 1098, 1134, 1183, 1213, 1220, 1250, 1259, 1267, 1284, 1295, 1302, 1338, 1351, 1365, 1377, 1398, 1408, 1441, 1470, 1476, 1478, 1488, 1515, 1607, 1629, 1636, 1660, 1684, 1744, 2308, 3022, 3055, 3133, 3171, 3171, 3172, 3179, 3182, 3199, 3214, 3228, 3818
Zero-point energy: 163.9 kcal/mol
Entropy at 298.15 K (vibrations below 60 cm^-1 counted as 60): 636.7 J/(mol K)
Rotational constants (GHz): 0.331, 0.173, 0.136

C/N=C(/CCl)COC, C5H10ClNO

Vibrational wavenumbers, cm⁻¹: 50, 61, 92, 110, 159, 182, 237, 277, 312, 374, 462, 542, 581, 741, 823, 925, 1012, 1018, 1056, 1098, 1139, 1173, 1188, 1197, 1239, 1272, 1280, 1330, 1404, 1434, 1470, 1478, 1494, 1499, 1501, 1517, 1526, 1722, 2975, 2999, 3018, 3029, 3058, 3085, 3117, 3137, 3147, 3193
Zero-point energy: 94.0 kcal/mol
Entropy at 298.15 K (vibrations below 60 cm^-1 counted as 60): 417.3 J/(mol K)
Rotational constants (GHz): 1.566, 1.436, 0.828

C/N=C(\CCl)COC, C5H10ClNO

Vibrational wavenumbers, cm⁻¹: 30, 40, 79, 99, 154, 183, 243, 293, 354, 413, 454, 516, 658, 754, 822, 927, 952, 992, 1080, 1120, 1135, 1158, 1172, 1188, 1227, 1266, 1306, 1326, 1386, 1440, 1478, 1487, 1493, 1495, 1500, 1516, 1524, 1724, 3005, 3033, 3037, 3064, 3099, 3107, 3114, 3118, 3146, 3174
Zero-point energy: 94.2 kcal/mol
Entropy at 298.15 K (vibrations below 60 cm^-1 counted as 60): 417.3 J/(mol K)
Rotational constants (GHz): 2.198, 1.105, 0.831

Oc1ccc(/N=C\c2ncns2)cc1/N=N/c1nncs1, C11H7N7OS2

Vibrational wavenumbers, cm⁻¹: 15, 26, 41, 48, 64, 71, 118, 125, 160, 179, 212, 262, 289, 300, 336, 365, 446, 458, 474, 484, 511, 533, 568, 580, 581, 608, 613, 637, 660, 671, 682, 726, 734, 745, 770, 786, 801, 834, 853, 862, 897, 917, 920, 932, 961, 975, 993, 1062, 1129, 1156, 1196, 1198, 1236, 1241, 1252, 1259, 1286, 1300, 1337, 1365, 1373, 1407, 1428, 1454, 1480, 1504, 1513, 1531, 1638, 1661, 1692, 3152, 3196, 3209, 3216, 3236, 3241, 3733
Zero-point energy: 115.1 kcal/mol
Entropy at 298.15 K (vibrations below 60 cm^-1 counted as 60): 568.0 J/(mol K)
Rotational constants (GHz): 0.453, 0.142, 0.125